Relaxed molecules: calculated positions (Å); atoms in the order of the SMILES, hydrogens last

Positions:
C1 -1.693 0.982 -1.527
O2 -1.557 -0.033 -0.542
C3 -0.530 0.202 0.410
O4 -0.714 1.424 1.066
C5 -0.654 -0.979 1.375
B6 -2.119 -1.087 1.952
O7 -2.890 -2.209 1.928
O8 -2.652 0.026 2.545
C9 0.833 0.240 -0.256
C10 1.142 -0.714 -1.225
C11 2.392 -0.738 -1.828
C12 3.341 0.204 -1.451
Cl13 4.905 0.179 -2.194
C14 3.054 1.164 -0.492
C15 1.796 1.178 0.103
H16 -0.800 1.047 -2.152
H17 -1.878 1.951 -1.066
H18 -2.543 0.697 -2.138
H19 -1.484 1.324 1.641
H20 -0.364 -1.889 0.846
H21 0.069 -0.831 2.180
H22 -2.483 -2.939 1.464
H23 -3.558 -0.110 2.831
H24 0.390 -1.434 -1.520
H25 2.633 -1.473 -2.581
H26 3.804 1.890 -0.217
H27 1.557 1.922 0.847

Bonds of each atom but hydrogen, with their lengths:
C1: O2 1.421, H16 1.092, H17 1.089, H18 1.085
O2: C1 1.421, C3 1.420
C3: O2 1.420, O4 1.399, C5 1.530, C9 1.517
O4: C3 1.399, H19 0.966
C5: C3 1.530, B6 1.578, H20 1.092, H21 1.092
B6: C5 1.578, O7 1.362, O8 1.369
O7: B6 1.362, H22 0.956
O8: B6 1.369, H23 0.960
C9: C3 1.517, C10 1.394, C15 1.391
C10: C9 1.394, C11 1.388, H24 1.082
C11: C10 1.388, C12 1.389, H25 1.079
C12: C11 1.389, Cl13 1.732, C14 1.387
Cl13: C12 1.732
C14: C12 1.387, C15 1.392, H26 1.079
C15: C9 1.391, C14 1.392, H27 1.079

Aromatic bonds: C9:C10, C9:C15, C10:C11, C11:C12, C12:C14, C14:C15

SMILES: CO[C@@](O)(CB(O)O)c1ccc(Cl)cc1


Positions:
C1 0.988 -3.446 -1.338
C2 1.209 -2.228 -0.482
O3 2.088 -1.425 -0.681
S4 0.034 -2.080 0.838
C5 0.543 -0.478 1.521
C6 -0.118 0.685 0.843
C7 -1.388 1.104 1.239
C8 -2.016 2.171 0.612
C9 -1.361 2.825 -0.424
Cl10 -2.133 4.160 -1.210
C11 -0.096 2.427 -0.835
C12 0.521 1.357 -0.199
H13 1.951 -3.898 -1.562
H14 0.532 -3.124 -2.273
H15 0.333 -4.168 -0.856
H16 0.283 -0.519 2.577
H17 1.626 -0.433 1.422
H18 -1.894 0.592 2.047
H19 -2.998 2.499 0.920
H20 0.397 2.952 -1.640
H21 1.501 1.031 -0.518

Bonds of each atom but hydrogen, with their lengths:
C1: C2 1.505, H13 1.087, H14 1.089, H15 1.087
C2: C1 1.505, O3 1.207, S4 1.773
O3: C2 1.207
S4: C2 1.773, C5 1.814
C5: S4 1.814, C6 1.500, H16 1.088, H17 1.088
C6: C5 1.500, C7 1.395, C12 1.395
C7: C6 1.395, C8 1.388, H18 1.082
C8: C7 1.388, C9 1.389, H19 1.080
C9: C8 1.389, Cl10 1.731, C11 1.388
Cl10: C9 1.731
C11: C9 1.388, C12 1.389, H20 1.080
C12: C6 1.395, C11 1.389, H21 1.081

Double bond: C2=O3
Aromatic bonds: C6:C7, C6:C12, C7:C8, C8:C9, C9:C11, C11:C12

SMILES: CC(=O)SCc1ccc(Cl)cc1


Positions:
O1 -2.384 -2.910 0.663
C2 -2.132 -1.844 0.177
O3 -3.054 -0.925 -0.111
C4 -0.722 -1.449 -0.160
N5 -0.516 -0.324 -0.712
C6 0.814 0.009 -1.070
O7 1.449 -0.640 -1.857
C8 1.326 1.301 -0.473
C9 1.178 1.377 1.028
F10 -0.089 1.558 1.408
F11 1.893 2.390 1.518
F12 1.612 0.252 1.611
H13 -2.595 -0.159 -0.488
H14 0.058 -2.163 0.093
H15 0.784 2.141 -0.907
H16 2.380 1.386 -0.720

Bonds of each atom but hydrogen, with their lengths:
O1: C2 1.198
C2: O1 1.198, O3 1.333, C4 1.503
O3: C2 1.333, H13 0.969
C4: C2 1.503, N5 1.270, H14 1.087
N5: C4 1.270, C6 1.417
C6: N5 1.417, O7 1.202, C8 1.513
O7: C6 1.202
C8: C6 1.513, C9 1.510, H15 1.090, H16 1.086
C9: C8 1.510, F10 1.335, F11 1.333, F12 1.339
F10: C9 1.335
F11: C9 1.333
F12: C9 1.339

Double bonds: O1=C2, C4=N5, C6=O7

C4=N5 E: C2 and C6 on opposite sides

SMILES: O=C(O)/C=N/C(=O)CC(F)(F)F